Geometry, computed (gas phase, Å, at the energy minimum)

16
C6H8N2
C 0.404 -0.504 1.544
H -1.276 -0.579 -0.342
C -0.816 0.407 -0.204
H 2.495 -0.001 1.400
H 2.193 -1.635 2.000
C 1.865 -0.881 1.286
C -1.233 1.459 -1.119
N 2.128 -1.840 -1.136
N 0.044 0.623 0.712
H -2.437 2.018 -2.762
H 0.314 -0.205 2.588
C 2.037 -1.413 -0.066
H -0.774 2.429 -0.979
C -2.131 1.237 -2.082
H -2.576 0.260 -2.212
H -0.237 -1.376 1.373

Structure: C=C/C=N/CCC#N